# Computed enthalpies of homolysis of O=C(CCc1ccccc1)N1CCCSC1CCCc1cocn1 (isolated molecules, 298.15 K, from a machine-learned potential, ±0.8 kcal/mol)

{"bond": "C-C", "radicals_formed": "[CH2]C(=O)N1CCCSC1CCCc1cocn1 + [CH2]c1ccccc1", "enthalpy_of_homolysis_kcal_per_mol": 75.0}
{"bond": "C-C", "radicals_formed": "[CH2]CC1SCCCN1C(=O)CCc1ccccc1 + [CH2]c1cocn1", "enthalpy_of_homolysis_kcal_per_mol": 79.8}
{"bond": "C-C", "radicals_formed": "O=C(CCc1ccccc1)N1[CH]SCCC1 + [CH2]CCc1cocn1", "enthalpy_of_homolysis_kcal_per_mol": 80.8}
{"bond": "C-C", "radicals_formed": "O=[C]N1CCCSC1CCCc1cocn1 + [CH2]Cc1ccccc1", "enthalpy_of_homolysis_kcal_per_mol": 86.9}
{"bond": "C-H", "radicals_formed": "O=C(C[CH]c1ccccc1)N1CCCSC1CCCc1cocn1 + [H]", "enthalpy_of_homolysis_kcal_per_mol": 88.0}
{"bond": "C-N", "radicals_formed": "O=[C]CCc1ccccc1 + c1nc(CCCC2[N]CCCS2)co1", "enthalpy_of_homolysis_kcal_per_mol": 89.6}
{"bond": "C-H", "radicals_formed": "O=C(CCc1ccccc1)N1CCCSC1CC[CH]c1cocn1 + [H]", "enthalpy_of_homolysis_kcal_per_mol": 89.8}
{"bond": "C-H", "radicals_formed": "O=C(CCc1ccccc1)N1CCCS[C]1CCCc1cocn1 + [H]", "enthalpy_of_homolysis_kcal_per_mol": 90.7}
{"bond": "C-C", "radicals_formed": "[CH2]C1SCCCN1C(=O)CCc1ccccc1 + [CH2]Cc1cocn1", "enthalpy_of_homolysis_kcal_per_mol": 91.4}
{"bond": "C-H", "radicals_formed": "O=C([CH]Cc1ccccc1)N1CCCSC1CCCc1cocn1 + [H]", "enthalpy_of_homolysis_kcal_per_mol": 93.9}
{"bond": "C-H", "radicals_formed": "O=C(CCc1ccccc1)N1CC[CH]SC1CCCc1cocn1 + [H]", "enthalpy_of_homolysis_kcal_per_mol": 94.3}
{"bond": "C-H", "radicals_formed": "O=C(CCc1ccccc1)N1[CH]CCSC1CCCc1cocn1 + [H]", "enthalpy_of_homolysis_kcal_per_mol": 96.7}
{"bond": "C-H", "radicals_formed": "O=C(CCc1ccccc1)N1CCCSC1[CH]CCc1cocn1 + [H]", "enthalpy_of_homolysis_kcal_per_mol": 98.6}
{"bond": "C-H", "radicals_formed": "O=C(CCc1ccccc1)N1CCCSC1C[CH]Cc1cocn1 + [H]", "enthalpy_of_homolysis_kcal_per_mol": 99.8}
{"bond": "C-H", "radicals_formed": "O=C(CCc1ccccc1)N1C[CH]CSC1CCCc1cocn1 + [H]", "enthalpy_of_homolysis_kcal_per_mol": 99.9}
{"bond": "C-C", "radicals_formed": "[CH2]CC(=O)N1CCCSC1CCCc1cocn1 + [c]1ccccc1", "enthalpy_of_homolysis_kcal_per_mol": 103.5}
{"bond": "C-C", "radicals_formed": "[CH2]CCC1SCCCN1C(=O)CCc1ccccc1 + [c]1cocn1", "enthalpy_of_homolysis_kcal_per_mol": 112.1}
{"bond": "C-H", "radicals_formed": "O=C(CCc1c[c]ccc1)N1CCCSC1CCCc1cocn1 + [H]", "enthalpy_of_homolysis_kcal_per_mol": 112.3}
{"bond": "C-H", "radicals_formed": "O=C(CCc1cc[c]cc1)N1CCCSC1CCCc1cocn1 + [H]", "enthalpy_of_homolysis_kcal_per_mol": 112.7}
{"bond": "C-H", "radicals_formed": "O=C(CCc1[c]cccc1)N1CCCSC1CCCc1cocn1 + [H]", "enthalpy_of_homolysis_kcal_per_mol": 113.5}
{"bond": "C-H", "radicals_formed": "O=C(CCc1ccccc1)N1CCCSC1CCCc1co[c]n1 + [H]", "enthalpy_of_homolysis_kcal_per_mol": 118.6}
{"bond": "C-H", "radicals_formed": "O=C(CCc1ccccc1)N1CCCSC1CCCc1[c]ocn1 + [H]", "enthalpy_of_homolysis_kcal_per_mol": 121.6}